Conformers (calculated, isolated molecules, atoms numbered as in the SMILES, hydrogens last, from a machine-learned potential, ±0.1 kcal/mol):

N/N=C/CO:

| conformer | shape | ΔE (kcal/mol) |
| --- | --- | --- |
| 1 | H6-N1-N2-C3 -153°; N2-C3-C4-O5 -2°; C3-C4-O5-H11 4°; hydrogen bond O5-H···N2 2.05 Å | 0.00 |
| 2 | H6-N1-N2-C3 154°; N2-C3-C4-O5 116°; C3-C4-O5-H11 -63° | 1.28 |
| 3 | H6-N1-N2-C3 30°; N2-C3-C4-O5 123°; C3-C4-O5-H11 80° | 2.88 |

N/N=C/O:

| conformer | shape | ΔE (kcal/mol) |
| --- | --- | --- |
| 1 | H5-N1-N2-C3 -126°; N2-C3-O4-H8 0° | 0.00 |
| 2 | H5-N1-N2-C3 -142°; N2-C3-O4-H8 -178° | 4.64 |

N/N=C/OC(F)(F)F:

| conformer | shape | ΔE (kcal/mol) |
| --- | --- | --- |
| 1 | H9-N1-N2-C3 155°; N2-C3-O4-C5 1°; C3-O4-C5-F6 -62° | 0.00 |
| 2 | H9-N1-N2-C3 -35°; N2-C3-O4-C5 155°; C3-O4-C5-F6 61° | 0.25 |